Calculated deprotonation enthalpies (isolated molecules, 298.15 K, from a machine-learned potential, ±2 kJ/mol)

**OCc1cc(C2CC2)on1**

{"ion_formed": "[O-]Cc1cc(C2CC2)on1", "atom": "O", "deprotonation_enthalpy_kj_per_mol": 1541.8}

**OCc1cc(Cc2ccccc2)no1**

{"ion_formed": "[O-]Cc1cc(Cc2ccccc2)no1", "atom": "O", "deprotonation_enthalpy_kj_per_mol": 1519.3}

**OCc1cc(Cc2ccccc2)on1**

{"ion_formed": "[O-]Cc1cc(Cc2ccccc2)on1", "atom": "O", "deprotonation_enthalpy_kj_per_mol": 1535.9}